Bond dissociation enthalpy by substituent, calculated (gas phase, 298.15 K, ±0.5 kcal/mol):

substituent	molecule	product	bond dissociation enthalpy (kcal/mol)
hydroxymethyl	OCc1cccc(F)c1	OCc1c[c]cc(F)c1 + [H]	112.8
hydroxy	Oc1cccc(F)c1	Oc1c[c]cc(F)c1 + [H]	112.9
phenyl	Fc1cccc(-c2ccccc2)c1	Fc1c[c]cc(-c2ccccc2)c1 + [H]	112.9
H	Fc1ccccc1 (fluorobenzene)	Fc1c[c]ccc1 + [H]	112.9
trifluoromethyl	Fc1cccc(C(F)(F)F)c1	Fc1c[c]cc(C(F)(F)F)c1 + [H]	113.7